Computed conformers (gas phase, atoms numbered as in the SMILES, hydrogens last, ±0.004 eV)

C#CCOC(=N)CCC=C

| conformer | shape | ΔE (eV) |
| --- | --- | --- |
| 1 | C2-C3-O4-C5 178°; C3-O4-C5-N6 3°; O4-C5-C7-C8 56°; C5-C7-C8-C9 60°; C7-C8-C9-C10 -114° | 0.000 |
| 2 | C2-C3-O4-C5 180°; C3-O4-C5-N6 0°; O4-C5-C7-C8 59°; C5-C7-C8-C9 59°; C7-C8-C9-C10 117° | 0.009 |
| 3 | C2-C3-O4-C5 -180°; C3-O4-C5-N6 0°; O4-C5-C7-C8 -64°; C5-C7-C8-C9 179°; C7-C8-C9-C10 117° | 0.017 |
| 4 | C2-C3-O4-C5 -180°; C3-O4-C5-N6 0°; O4-C5-C7-C8 -67°; C5-C7-C8-C9 176°; C7-C8-C9-C10 117° | 0.018 |

C#CCOC(=N)CCCO

| conformer | shape | ΔE (eV) |
| --- | --- | --- |
| 1 | C2-C3-O4-C5 179°; C3-O4-C5-N6 0°; O4-C5-C7-C8 68°; C5-C7-C8-C9 59°; C7-C8-C9-O10 58° | 0.000 |
| 2 | C2-C3-O4-C5 70°; C3-O4-C5-N6 0°; O4-C5-C7-C8 86°; C5-C7-C8-C9 50°; C7-C8-C9-O10 50°; hydrogen bond O10-H···N6 2.15 Å | 0.021 |
| 3 | C2-C3-O4-C5 179°; C3-O4-C5-N6 2°; O4-C5-C7-C8 88°; C5-C7-C8-C9 -75°; C7-C8-C9-O10 71° | 0.033 |
| 4 | C2-C3-O4-C5 -180°; C3-O4-C5-N6 0°; O4-C5-C7-C8 63°; C5-C7-C8-C9 179°; C7-C8-C9-O10 -60° | 0.049 |
| 5 | C2-C3-O4-C5 179°; C3-O4-C5-N6 0°; O4-C5-C7-C8 54°; C5-C7-C8-C9 61°; C7-C8-C9-O10 178° | 0.060 |

C#CCOC(=N)CP(C)C

| conformer | shape | ΔE (eV) |
| --- | --- | --- |
| 1 | C2-C3-O4-C5 177°; C3-O4-C5-N6 1°; O4-C5-C7-P8 90°; C5-C7-P8-C9 -44° | 0.000 |
| 2 | C2-C3-O4-C5 -179°; C3-O4-C5-N6 1°; O4-C5-C7-P8 -148°; C5-C7-P8-C9 76° | 0.040 |
| 3 | C2-C3-O4-C5 -178°; C3-O4-C5-N6 1°; O4-C5-C7-P8 85°; C5-C7-P8-C9 176° | 0.051 |

C#CCOC(=N)C[N+](=O)[O-]

| conformer | shape | ΔE (eV) |
| --- | --- | --- |
| 1 | C2-C3-O4-C5 -179°; C3-O4-C5-N6 -2°; O4-C5-C7-N8 158°; C5-C7-N8-O9 66°; hydrogen bond N6-H···O9 2.21 Å | 0.000 |
| 2 | C2-C3-O4-C5 -80°; C3-O4-C5-N6 -6°; O4-C5-C7-N8 154°; C5-C7-N8-O9 67°; hydrogen bond N6-H···O9 2.22 Å | 0.015 |
| 3 | C2-C3-O4-C5 80°; C3-O4-C5-N6 1°; O4-C5-C7-N8 162°; C5-C7-N8-O9 64°; hydrogen bond N6-H···O9 2.21 Å | 0.023 |
| 4 | C2-C3-O4-C5 74°; C3-O4-C5-N6 -10°; O4-C5-C7-N8 -61°; C5-C7-N8-O9 -30° | 0.077 |